Electron affinities of radicals (calculated, gas phase, 298.15 K, ±2 kJ/mol)

| radical | anion | electron affinity (kJ/mol) |
| --- | --- | --- |
| [O]C1CCCC(Cc2ccccc2)O1 | [O-]C1CCCC(Cc2ccccc2)O1 | 241.3 |